**Geometry (computed, isolated molecules, Å, at the energy minimum)**

19
C6H11NSi
H -2.81 -2.00 -0.06
C 1.47 -0.12 -0.87
C 1.94 0.65 1.43
C 1.33 1.02 0.15
H -0.54 -0.66 1.41
H -0.12 -1.50 -1.42
H 1.80 1.94 -0.20
H -0.49 1.73 1.16
N 2.41 0.34 2.44
H -0.57 1.63 -0.60
C -0.19 1.14 0.30
H -2.60 -0.10 -1.52
H 1.31 0.29 -1.86
H 0.73 -1.97 0.03
H -3.36 0.20 0.74
Si -2.44 -0.57 -0.13
H 2.46 -0.58 -0.86
C -0.66 -0.32 0.38
C 0.34 -1.11 -0.51

Structure: N#C[C@H]1CC[C@H]([SiH3])C1